A molecule relaxed and distorted: calculated positions (Å); atoms in the order of the SMILES, hydrogens last

FC(F)[C@H]1CCC=C1[C@H]1CO1

Relaxed:
atom  x (Å)   y (Å)   z (Å)
F1    0.695   1.694   2.376
C2    0.325   0.540   1.754
F3    1.412   -0.286  1.791
C4    -0.070  0.848   0.331
C5    1.042   1.579   -0.443
C6    0.896   1.118   -1.902
C7    0.136   -0.170  -1.774
C8    -0.377  -0.345  -0.552
C9    -1.248  -1.476  -0.175
C10   -1.050  -2.292  1.027
O11   -2.077  -1.298  0.984
H12   -0.467  0.081   2.341
H13   -0.972  1.463   0.410
H14   0.983   2.658   -0.325
H15   2.006   1.253   -0.055
H16   0.321   1.833   -2.497
H17   1.858   0.996   -2.397
H18   -0.026  -0.849  -2.601
H19   -1.757  -1.954  -1.004
H20   -0.221  -2.081  1.688
H21   -1.411  -3.313  1.025

293 meV higher:
atom  x (Å)   y (Å)   z (Å)
F1    0.695   1.694   2.376
C2    0.325   0.540   1.754
F3    1.412   -0.286  1.791
C4    -0.070  0.848   0.331
C5    1.042   1.579   -0.443
C6    0.800   1.131   -1.853
C7    0.136   -0.170  -1.774
C8    -0.377  -0.345  -0.552
C9    -1.248  -1.476  -0.175
C10   -1.050  -2.292  1.027
O11   -2.077  -1.298  0.984
H12   -0.467  0.081   2.341
H13   -0.972  1.463   0.410
H14   0.983   2.658   -0.325
H15   2.006   1.253   -0.055
H16   0.321   1.833   -2.497
H17   1.858   0.996   -2.397
H18   -0.026  -0.849  -2.601
H19   -1.757  -1.954  -1.004
H20   -0.221  -2.081  1.688
H21   -1.411  -3.313  1.025